# Isomers (computed, gas phase, 298.15 K)

## C8H18N4O2S (±0.011 eV)

isomer	enthalpy above the lowest of these (eV)
NCCO[C@@H]1ON[C@@H]2CC[C@@H](NN)S[C@H]12	0.000
NCCO[C@@H]1ON[C@H]2CC[C@@H](NN)S[C@@H]12	0.074
NCCO[C@@H]1ON[C@@H]2CC[C@@H](NN)S[C@@H]12	0.001
NCCO[C@@H]1ON[C@@H]2CC[C@H](NN)S[C@@H]12	0.042

## C8H13ClN4 (±0.02 eV)

isomer	enthalpy above the lowest of these (eV)
CC[C@@](N)(CN)c1cnc(Cl)cn1	0.000
CC(C)CN(N)c1ccnc(Cl)n1	0.514
Clc1nnnn1CC1CCCCC1	0.997

## C6H7FO2 (±0.008 eV)

isomer	enthalpy above the lowest of these (eV)
C=C/C=C(\OC)C(=O)F	0.000
C=C/C=C(/OC)C(=O)F	0.049

## C15H27NO3 (±0.04 eV)

isomer	enthalpy above the lowest of these (eV)
CC(=O)[C@H]1[C@H](C(C)(C)C)CCO[C@@H]1NCC1COC1	2.229
CO[C@@]1(C(=O)OC2CCCCC2)CCCCCCN1	0.958
COC(=O)NC[C@@]1(O)C[C@H]2CCC[C@H](C)CC[C@@H]2C1	0.000
CCO[C@@H]1CCC[C@@H]2OCC[C@@H]3CON(C(C)C)[C@@]321	3.474
CO[C@@H]1CC[C@H](OC[C@H]2CC[C@@H]3CCC[C@@H]3OC2)N1	1.804
CN[C@@]12CC[C@H](OC)C[C@@H]1C[C@@H](C)C[C@H]2C(=O)OC	0.703

## C10H15F2NO3 (±0.011 eV)

isomer	enthalpy above the lowest of these (eV)
CC(=O)[C@@H]1C[C@@H](C(F)F)C[C@H]1OCC(N)=O	0.034
CC(=O)[C@@H]1C[C@H](C(F)F)C[C@@H]1OCC(N)=O	0.000
CC(=O)[C@@H]1C[C@@H](C(F)F)C[C@@H]1OCC(N)=O	0.010
CC(=O)[C@@H]1C[C@H](C(F)F)C[C@H]1OCC(N)=O	0.046

## C8H13F4N (±0.01 eV)

isomer	enthalpy above the lowest of these (eV)
CN[C@H]1CC[C@@](F)(C(F)(F)F)CC1	0.076
CN[C@H]1CC[C@](F)(C(F)(F)F)CC1	0.000

## C10H12O5S (±0.03 eV)

isomer	enthalpy above the lowest of these (eV)
CS(=O)(=O)c1cccc(C(=O)OCCO)c1	0.201
CS(=O)(=O)COC(=O)c1cccc(CO)c1	0.330
COc1cccc(C(=O)OCS(C)(=O)=O)c1	0.570
COC(=O)Cc1cccc(OS(C)(=O)=O)c1	0.000
COC(=O)c1cccc(OCS(C)(=O)=O)c1	0.583
CC(=O)OCOc1cccc(S(C)(=O)=O)c1	0.302
CC(=O)Oc1cccc(OCS(C)(=O)=O)c1	0.582
COCOC(=O)c1cccc(S(C)(=O)=O)c1	0.507

## C12H18N4O3 (±0.013 eV)

isomer	enthalpy above the lowest of these (eV)
COC(=O)[C@@H]1CC[C@@H]2[C@@H](C[C@@H]2N(C)c2cnon2)N1	0.004
COC(=O)[C@@H]1CC[C@@H]2[C@H](C[C@H]2N(C)c2cnon2)N1	0.333
COC(=O)[C@@H]1CC[C@H]2[C@H](C[C@@H]2N(C)c2cnon2)N1	0.000
COC(=O)[C@@H]1CC[C@@H]2[C@H](N(C)c3cnon3)C[C@H]2N1	0.426